## Bonds broken and formed (computed, isolated molecules, 298.15 K, bond dissociation enthalpies in kJ/mol, ±2 kJ/mol)

CC(=O)Oc1cncc(S)c1 + [H][H] → C + O=COc1cncc(S)c1
Broken: C-C in CC(=O)Oc1cncc(S)c1 394.3, H-H in [H][H] 435.4
Formed: C-H in C 438.0, C-H in O=COc1cncc(S)c1 411.5
ΔH = 829.7 - 849.5 = -19.8 kJ/mol

CC(=O)Oc1cncc([N+](=O)[O-])c1 + N → CC(=O)Oc1cncc(N)c1 + O=[NH+][O-]
Broken: C-N in CC(=O)Oc1cncc([N+](=O)[O-])c1 298.3, N-H in N 448.6
Formed: C-N in CC(=O)Oc1cncc(N)c1 438.4, N-H in O=[NH+][O-] 294.5
ΔH = 746.9 - 732.9 = 14.0 kJ/mol

CC(=O)c1cncc(C#N)c1 + OO → N#Cc1cncc(O)c1 + CC(=O)O
Broken: C-C in CC(=O)c1cncc(C#N)c1 408.1, O-O in OO 209.5
Formed: C-O in N#Cc1cncc(O)c1 467.2, C-O in CC(=O)O 457.5
ΔH = 617.6 - 924.7 = -307.1 kJ/mol

CC(=O)c1cncc(C(C)=O)c1 + F → CF + CC(=O)c1cncc(C=O)c1
Broken: C-C in CC(=O)c1cncc(C(C)=O)c1 359.9, F-H in F 570.3
Formed: C-F in CF 461.5, C-H in CC(=O)c1cncc(C=O)c1 381.7
ΔH = 930.2 - 843.2 = 87.0 kJ/mol